**Electron affinities of radicals (computed, gas phase, 298.15 K, ±0.02 eV)**

radical: anion; electron affinity (eV)
[NH]CC1CC(Br)CCC1=O: [NH-]CC1CC(Br)CCC1=O; 1.297
NC[C]1CC(Br)CCC1=O: NC[C-]1CC(Br)CCC1=O; 2.123
NCC1CC(Br)C[CH]C1=O: NCC1CC(Br)C[CH-]C1=O; 2.191
OC([S])OC(F)(F)F: OC([S-])OC(F)(F)F; 3.198
CSCNS(=O)(=O)[CH]C=O: CSCNS(=O)(=O)[CH-]C=O; 3.405
CSC[N]S(=O)(=O)CC=O: CSC[N-]S(=O)(=O)CC=O; 3.568
CC(=O)C(CO)OP([O])(=O)O: CC(=O)C(CO)OP(=O)([O-])O; 4.546